Electron affinities of radicals, calculated (isolated molecules, 298.15 K, ±2 kJ/mol)

| radical | anion | electron affinity (kJ/mol) |
| --- | --- | --- |
| [C]#Cc1cc2cccc(OC)c2[nH]1 | [C-]#Cc1cc2cccc(OC)c2[nH]1 | 297.2 |
| C#CC1=Cc2cccc(OC)c2[N]1 | C#Cc1cc2cccc(OC)c2[n-]1 | 255.9 |
| [C]#Cc1cc2cccc(S)c2[nH]1 | [C-]#Cc1cc2cccc(S)c2[nH]1 | 315.8 |
| C#Cc1cc2cccc([S])c2[nH]1 | C#Cc1cc2cccc([S-])c2[nH]1 | 246.4 |
| C#CC1=Cc2cccc(S)c2[N]1 | C#Cc1cc2cccc(S)c2[n-]1 | 282.7 |
| [C]#Cc1cc2cccc(SC)c2[nH]1 | [C-]#Cc1cc2cccc(SC)c2[nH]1 | 312.8 |
| C#CC1=Cc2cccc(SC)c2[N]1 | C#Cc1cc2cccc(SC)c2[n-]1 | 275.5 |